## Bond dissociation enthalpy by substituent (calculated, isolated molecules, 298.15 K, machine-learned potential, ±3 kJ/mol)

substituent: molecule | product | bond dissociation enthalpy (kJ/mol)
- methoxy: COC(N)C(=O)OCC(C)(C)C | COC(N)C([O])=O + [CH2]C(C)(C)C | 385.0
- acetoxy: CC(=O)OC(N)C(=O)OCC(C)(C)C | CC(=O)OC(N)C([O])=O + [CH2]C(C)(C)C | 386.1
- phenyl: CC(C)(C)COC(=O)C(N)c1ccccc1 | [CH2]C(C)(C)C + NC(C([O])=O)c1ccccc1 | 386.3
- acetamido: CC(=O)NC(N)C(=O)OCC(C)(C)C | CC(=O)NC(N)C([O])=O + [CH2]C(C)(C)C | 388.6
- carbamoyl: CC(C)(C)COC(=O)C(N)C(N)=O | [CH2]C(C)(C)C + NC(=O)C(N)C([O])=O | 389.5
- carboxy: CC(C)(C)COC(=O)C(N)C(=O)O | [CH2]C(C)(C)C + NC(C([O])=O)C(=O)O | 391.3
- trifluoromethyl: CC(C)(C)COC(=O)C(N)C(F)(F)F | [CH2]C(C)(C)C + NC(C([O])=O)C(F)(F)F | 391.6
- fluoro: CC(C)(C)COC(=O)C(N)F | [CH2]C(C)(C)C + NC(F)C([O])=O | 392.3
- chloro: CC(C)(C)COC(=O)C(N)Cl | [CH2]C(C)(C)C + NC(Cl)C([O])=O | 396.2
- bromo: CC(C)(C)COC(=O)C(N)Br | [CH2]C(C)(C)C + NC(Br)C([O])=O | 397.1
- methylsulfonyl: CC(C)(C)COC(=O)C(N)S(C)(=O)=O | [CH2]C(C)(C)C + CS(=O)(=O)C(N)C([O])=O | 397.4
- nitro: CC(C)(C)COC(=O)C(N)[N+](=O)[O-] | [CH2]C(C)(C)C + NC(C([O])=O)[N+](=O)[O-] | 401.0

- aminomethyl: CS(=O)(=O)c1cccc(S(=O)(=O)NCCN)c1 | CS(=O)(=O)c1cc[c]c(S(=O)(=O)NCCN)c1 + [H] | 475.4
- nitro: CS(=O)(=O)c1cccc(S(=O)(=O)NC[N+](=O)[O-])c1 | CS(=O)(=O)c1cc[c]c(S(=O)(=O)NC[N+](=O)[O-])c1 + [H] | 478.0
- dimethylamino: CN(C)CNS(=O)(=O)c1cccc(S(C)(=O)=O)c1 | CN(C)CNS(=O)(=O)c1[c]ccc(S(C)(=O)=O)c1 + [H] | 479.5
- bromo: CS(=O)(=O)c1cccc(S(=O)(=O)NCBr)c1 | CS(=O)(=O)c1cc[c]c(S(=O)(=O)NCBr)c1 + [H] | 479.6
- vinyl: C=CCNS(=O)(=O)c1cccc(S(C)(=O)=O)c1 | C=CCNS(=O)(=O)c1[c]ccc(S(C)(=O)=O)c1 + [H] | 480.0
- methyl: CCNS(=O)(=O)c1cccc(S(C)(=O)=O)c1 | CCNS(=O)(=O)c1[c]ccc(S(C)(=O)=O)c1 + [H] | 480.1
- chloro: CS(=O)(=O)c1cccc(S(=O)(=O)NCCl)c1 | CS(=O)(=O)c1cc[c]c(S(=O)(=O)NCCl)c1 + [H] | 480.4
- amino: CS(=O)(=O)c1cccc(S(=O)(=O)NCN)c1 | CS(=O)(=O)c1cc[c]c(S(=O)(=O)NCN)c1 + [H] | 480.4
- H: CNS(=O)(=O)c1cccc(S(C)(=O)=O)c1 | CNS(=O)(=O)c1[c]ccc(S(C)(=O)=O)c1 + [H] | 480.5
- cyano: CS(=O)(=O)c1cccc(S(=O)(=O)NCC#N)c1 | CS(=O)(=O)c1cc[c]c(S(=O)(=O)NCC#N)c1 + [H] | 480.5
- ethynyl: C#CCNS(=O)(=O)c1cccc(S(C)(=O)=O)c1 | C#CCNS(=O)(=O)c1[c]ccc(S(C)(=O)=O)c1 + [H] | 480.5
- ethyl: CCCNS(=O)(=O)c1cccc(S(C)(=O)=O)c1 | CCCNS(=O)(=O)c1[c]ccc(S(C)(=O)=O)c1 + [H] | 480.6
- isopropyl: CC(C)CNS(=O)(=O)c1cccc(S(C)(=O)=O)c1 | CC(C)CNS(=O)(=O)c1[c]ccc(S(C)(=O)=O)c1 + [H] | 480.7
- methylthio: CSCNS(=O)(=O)c1cccc(S(C)(=O)=O)c1 | CSCNS(=O)(=O)c1[c]ccc(S(C)(=O)=O)c1 + [H] | 480.7
- cyclopropyl: CS(=O)(=O)c1cccc(S(=O)(=O)NCC2CC2)c1 | CS(=O)(=O)c1cc[c]c(S(=O)(=O)NCC2CC2)c1 + [H] | 480.8
- hydroxymethyl: CS(=O)(=O)c1cccc(S(=O)(=O)NCCO)c1 | CS(=O)(=O)c1cc[c]c(S(=O)(=O)NCCO)c1 + [H] | 480.8
- mercapto: CS(=O)(=O)c1cccc(S(=O)(=O)NCS)c1 | CS(=O)(=O)c1cc[c]c(S(=O)(=O)NCS)c1 + [H] | 480.9
- methoxy: COCNS(=O)(=O)c1cccc(S(C)(=O)=O)c1 | COCNS(=O)(=O)c1[c]ccc(S(C)(=O)=O)c1 + [H] | 481.1
- hydroxy: CS(=O)(=O)c1cccc(S(=O)(=O)NCO)c1 | CS(=O)(=O)c1cc[c]c(S(=O)(=O)NCO)c1 + [H] | 481.3
- fluoro: CS(=O)(=O)c1cccc(S(=O)(=O)NCF)c1 | CS(=O)(=O)c1cc[c]c(S(=O)(=O)NCF)c1 + [H] | 481.4
- formyl: CS(=O)(=O)c1cccc(S(=O)(=O)NCC=O)c1 | CS(=O)(=O)c1cc[c]c(S(=O)(=O)NCC=O)c1 + [H] | 481.6
- acetyl: CC(=O)CNS(=O)(=O)c1cccc(S(C)(=O)=O)c1 | CC(=O)CNS(=O)(=O)c1[c]ccc(S(C)(=O)=O)c1 + [H] | 482.1
- carbamoyl: CS(=O)(=O)c1cccc(S(=O)(=O)NCC(N)=O)c1 | CS(=O)(=O)c1cc[c]c(S(=O)(=O)NCC(N)=O)c1 + [H] | 482.9
- carboxy: CS(=O)(=O)c1cccc(S(=O)(=O)NCC(=O)O)c1 | CS(=O)(=O)c1cc[c]c(S(=O)(=O)NCC(=O)O)c1 + [H] | 483.9

- vinyl: C=CC1CCN(Cc2ccccc2)CC1 | C=C[C]1CCN(Cc2ccccc2)CC1 + [H] | 351.3
- formyl: O=CC1CCN(Cc2ccccc2)CC1 | O=C[C]1CCN(Cc2ccccc2)CC1 + [H] | 363.5
- ethynyl: C#CC1CCN(Cc2ccccc2)CC1 | C#C[C]1CCN(Cc2ccccc2)CC1 + [H] | 366.1
- acetyl: CC(=O)C1CCN(Cc2ccccc2)CC1 | CC(=O)[C]1CCN(Cc2ccccc2)CC1 + [H] | 371.9
- cyano: N#CC1CCN(Cc2ccccc2)CC1 | N#C[C]1CCN(Cc2ccccc2)CC1 + [H] | 379.6
- carboxy: O=C(O)C1CCN(Cc2ccccc2)CC1 | O=C(O)[C]1CCN(Cc2ccccc2)CC1 + [H] | 380.3
- methoxycarbonyl: COC(=O)C1CCN(Cc2ccccc2)CC1 | COC(=O)[C]1CCN(Cc2ccccc2)CC1 + [H] | 381.6
- amino: NC1CCN(Cc2ccccc2)CC1 | N[C]1CCN(Cc2ccccc2)CC1 + [H] | 382.0
- dimethylamino: CN(C)C1CCN(Cc2ccccc2)CC1 | CN(C)[C]1CCN(Cc2ccccc2)CC1 + [H] | 384.7
- carbamoyl: NC(=O)C1CCN(Cc2ccccc2)CC1 | NC(=O)[C]1CCN(Cc2ccccc2)CC1 + [H] | 386.2
- methylthio: CSC1CCN(Cc2ccccc2)CC1 | CS[C]1CCN(Cc2ccccc2)CC1 + [H] | 387.8
- mercapto: SC1CCN(Cc2ccccc2)CC1 | S[C]1CCN(Cc2ccccc2)CC1 + [H] | 389.7
- hydroxy: OC1CCN(Cc2ccccc2)CC1 | O[C]1CCN(Cc2ccccc2)CC1 + [H] | 394.3
- methoxy: COC1CCN(Cc2ccccc2)CC1 | CO[C]1CCN(Cc2ccccc2)CC1 + [H] | 398.2
- acetamido: CC(=O)NC1CCN(Cc2ccccc2)CC1 | CC(=O)N[C]1CCN(Cc2ccccc2)CC1 + [H] | 398.6
- chloro: ClC1CCN(Cc2ccccc2)CC1 | Cl[C]1CCN(Cc2ccccc2)CC1 + [H] | 404.7
- methylsulfonyl: CS(=O)(=O)C1CCN(Cc2ccccc2)CC1 | CS(=O)(=O)[C]1CCN(Cc2ccccc2)CC1 + [H] | 407.3
- isopropyl: CC(C)C1CCN(Cc2ccccc2)CC1 | CC(C)[C]1CCN(Cc2ccccc2)CC1 + [H] | 407.3
- methyl: CC1CCN(Cc2ccccc2)CC1 | C[C]1CCN(Cc2ccccc2)CC1 + [H] | 407.7
- tert-butyl: CC(C)(C)C1CCN(Cc2ccccc2)CC1 | CC(C)(C)[C]1CCN(Cc2ccccc2)CC1 + [H] | 408.1
- aminomethyl: NCC1CCN(Cc2ccccc2)CC1 | NC[C]1CCN(Cc2ccccc2)CC1 + [H] | 408.6
- bromo: BrC1CCN(Cc2ccccc2)CC1 | Br[C]1CCN(Cc2ccccc2)CC1 + [H] | 408.7
- cyclopropyl: c1ccc(CN2CCC(C3CC3)CC2)cc1 | c1ccc(CN2CC[C](C3CC3)CC2)cc1 + [H] | 409.0
- hydroxymethyl: OCC1CCN(Cc2ccccc2)CC1 | OC[C]1CCN(Cc2ccccc2)CC1 + [H] | 409.2
- ethyl: CCC1CCN(Cc2ccccc2)CC1 | CC[C]1CCN(Cc2ccccc2)CC1 + [H] | 409.4
- H: c1ccc(CN2CCCCC2)cc1 | [CH]1CCN(Cc2ccccc2)CC1 + [H] | 415.2
- acetoxy: CC(=O)OC1CCN(Cc2ccccc2)CC1 | CC(=O)O[C]1CCN(Cc2ccccc2)CC1 + [H] | 416.8
- fluoro: FC1CCN(Cc2ccccc2)CC1 | F[C]1CCN(Cc2ccccc2)CC1 + [H] | 417.4
- trifluoromethyl: FC(F)(F)C1CCN(Cc2ccccc2)CC1 | FC(F)(F)[C]1CCN(Cc2ccccc2)CC1 + [H] | 417.7